**Vibrations of CC(C)(C)[C@H]1C[C@@H](Br)CC[C@@H]1S, C10H19BrS, calculated (gas phase, harmonic)**

Vibrational wavenumbers, cm⁻¹: 56, 67, 105, 133, 185, 206, 231, 239, 250, 270, 277, 296, 313, 343, 364, 380, 408, 434, 438, 468, 498, 538, 713, 750, 793, 827, 887, 905, 925, 949, 952, 957, 962, 989, 1020, 1036, 1047, 1077, 1098, 1114, 1138, 1171, 1188, 1210, 1252, 1258, 1265, 1274, 1305, 1315, 1332, 1353, 1366, 1372, 1388, 1397, 1404, 1406, 1434, 1484, 1487, 1489, 1496, 1498, 1507, 1515, 1523, 1533, 2695, 2995, 3026, 3028, 3032, 3034, 3038, 3042, 3050, 3083, 3085, 3096, 3098, 3105, 3106, 3113, 3118, 3137, 3150
Zero-point energy: 171.4 kcal/mol
Entropy at 298.15 K (vibrations below 60 cm^-1 counted as 60): 488.5 J/(mol K)
Rotational constants (GHz): 0.955, 0.315, 0.253